## Vibrations of OB(O)[C@@H]1CC[C@](Cl)(O[C@H]2CCCCN2)S1, C9H17BClNO3S (computed, gas phase, harmonic)

Frequencies (harmonic, cm-1): 26, 39, 44, 62, 78, 111, 148, 184, 211, 231, 240, 256, 309, 319, 344, 389, 417, 444, 445, 476, 485, 504, 516, 534, 548, 566, 624, 650, 701, 785, 815, 827, 837, 862, 889, 913, 943, 948, 955, 964, 981, 1020, 1031, 1052, 1072, 1084, 1098, 1114, 1156, 1165, 1171, 1176, 1187, 1212, 1244, 1252, 1284, 1290, 1303, 1343, 1347, 1360, 1364, 1373, 1388, 1399, 1406, 1426, 1431, 1479, 1481, 1490, 1496, 1499, 1504, 1514, 2938, 2956, 3022, 3041, 3049, 3064, 3071, 3073, 3082, 3090, 3094, 3106, 3120, 3136, 3517, 3870, 3875
Zero-point energy: 171.5 kcal/mol
Entropy at 298.15 K (vibrations below 60 cm^-1 counted as 60): 540.0 J/(mol K)
Rotational constants (GHz): 0.590, 0.311, 0.235